## Geometry, calculated (isolated molecules, Å, at the energy minimum)

37
C12H17N3O3S2
H -3.60 2.86 1.63
O -1.73 0.34 -1.75
H -0.15 0.91 0.62
H 3.93 2.03 0.70
H -2.00 -1.50 -3.44
H 2.65 2.38 -1.43
C 3.24 1.27 0.34
C -2.75 -0.07 0.93
S -1.69 -1.48 0.87
H -0.32 -2.02 -3.10
H 2.42 -2.39 1.22
N -3.95 -0.11 0.39
C 1.49 -0.42 1.12
C 2.06 -1.68 0.47
H 2.87 -1.47 -0.22
O -2.43 -2.55 0.28
N -4.39 1.14 0.65
C -0.39 -1.02 -0.35
H -1.65 -2.74 -2.20
S 0.71 -2.46 -0.45
C -1.19 -0.74 -1.64
C -1.30 -1.82 -2.67
N -2.39 1.10 1.52
C 2.18 1.89 -0.57
C 2.57 0.59 1.52
H 2.10 1.35 2.15
H 0.95 -0.73 2.01
H -5.31 1.41 0.34
H 1.72 0.09 -1.65
C 0.48 0.17 0.12
H 3.83 0.56 -0.23
C 1.19 0.84 -1.06
C -3.46 1.84 1.32
H 0.45 1.31 -1.71
H 1.64 2.67 -0.02
H 3.31 0.08 2.15
O -1.10 -1.63 2.17

Structure: CC(=O)[C@@]1(S(=O)(=O)c2nc[nH]n2)SC[C@H]2CCCC[C@H]21

39
C10H18FNO7S2
O -0.35 -2.49 -0.81
C 2.25 -2.22 -0.76
H -0.96 2.59 -1.00
O 2.13 1.09 -1.51
O 2.61 -0.58 1.35
F -0.94 0.89 2.25
H -1.89 -1.96 0.96
S 0.86 0.62 -1.99
C -2.02 -0.93 1.30
H 2.03 -2.85 -1.62
H 0.98 2.07 2.11
H -0.95 2.26 0.72
C -1.63 0.09 -0.99
H -3.64 -1.50 -0.66
N 0.22 1.76 -2.98
H -2.87 0.90 0.57
H -1.51 -0.87 -1.49
O -0.18 -1.02 2.88
H -2.05 0.80 -1.70
H 2.62 -1.26 -1.09
H 0.56 2.62 -0.12
H 0.75 2.62 -3.00
C 0.38 -0.26 0.60
H 2.61 1.54 2.59
H 2.34 2.21 0.98
S 0.70 -2.08 0.09
H 0.04 1.37 -3.90
O 0.76 -0.61 -2.70
H -2.69 -0.92 2.15
O -3.82 -0.62 -0.30
C 1.71 0.22 1.24
O 0.82 -2.83 1.32
H 0.22 -1.86 2.59
C -0.69 -0.39 1.78
C -2.60 -0.08 0.17
C 1.90 1.61 1.77
C -0.40 2.12 -0.20
C -0.25 0.62 -0.55
H 2.94 -2.67 -0.06

Structure: CC(=O)[C@@]1(S(C)(=O)=O)[C@@](O)(F)C[C@H](O)C[C@]1(C)S(N)(=O)=O